# Binding of pairs of molecules, calculated (isolated molecules, best geometry found, against the relaxed molecules far apart, ±0.4 kJ/mol)

{"pair": "O=C1OC[C@@H]1Br with C (methane)", "binding_energy_kj_per_mol": 7.5, "closest_contact": "H···H 2.62 Å"}
{"pair": "CBC#CC with c1ccoc1 (furan)", "binding_energy_kj_per_mol": 12.9, "closest_contact": "H···H 2.96 Å"}
{"pair": "Cl[C@@H]1CSCS1 with CC(C)=O (acetone)", "binding_energy_kj_per_mol": 22.4, "closest_contact": "H···O 2.26 Å"}
{"pair": "C/C(Br)=C/CN with N#Cc1ccccc1 (benzonitrile)", "binding_energy_kj_per_mol": 24.1, "closest_contact": "H···C 2.71 Å"}

14
O=C1OC[C@@H]1Br and C, binding energy 7.5 kJ/mol
O 1.0483 1.7957 -0.5778
C -0.0517 1.3714 -0.6733
O -1.0187 1.7020 -1.5843
C -1.9944 0.8074 -0.9611
C -0.9338 0.3462 0.0348
Br -1.2543 0.7004 1.8900
H -2.3355 0.0595 -1.6702
H -2.8173 1.3719 -0.5355
H -0.5898 -0.6773 -0.0596
C 1.9874 -1.4938 0.8262
H 2.9386 -1.8392 1.2207
H 1.7240 -2.0956 -0.0405
H 1.2241 -1.5989 1.5934
H 2.0732 -0.4497 0.5372

21
CBC#CC and c1ccoc1, binding energy 12.9 kJ/mol
C -2.9960 0.2297 0.2362
B -2.6000 0.7761 -1.1704
C -1.1627 0.8414 -1.6385
C -0.0020 0.8807 -2.0010
C 1.3918 0.9268 -2.4208
H -2.1617 0.0276 0.9037
H -3.5476 -0.7056 0.0855
H -3.7051 0.8987 0.7279
H -3.4535 1.1369 -1.9217
H 2.0178 0.3371 -1.7533
H 1.4995 0.5494 -3.4359
H 1.7480 1.9559 -2.4064
C 1.6481 -1.8756 1.7190
C 0.8625 -1.0793 0.8230
C 0.9904 0.2000 1.2510
O 1.7963 0.2624 2.3447
C 2.1858 -1.0117 2.6133
H 1.7879 -2.9414 1.7001
H 0.2801 -1.4063 -0.0198
H 0.5863 1.1323 0.9031
H 2.8341 -1.1350 3.4604

21
Cl[C@@H]1CSCS1 and CC(C)=O, binding energy 22.4 kJ/mol
Cl -0.3936 2.2738 -3.6161
C -0.0510 2.1060 -1.8591
C 0.8197 0.8903 -1.6025
S -0.2225 -0.6006 -1.5851
C -1.8235 0.2495 -1.4448
S -1.5440 1.9367 -0.8891
H 0.4463 3.0229 -1.5548
H 1.3014 0.9940 -0.6321
H 1.5662 0.7801 -2.3852
H -2.3273 0.2517 -2.4079
H -2.4375 -0.2533 -0.7011
C -0.5535 -0.4150 2.1132
C 0.8720 -0.7001 1.7194
C 1.2854 -2.1471 1.6913
O 1.6502 0.1922 1.4530
H -0.8123 0.6077 1.8563
H -1.2318 -1.1138 1.6248
H -0.6562 -0.5580 3.1905
H 0.9816 -2.6488 2.6102
H 2.3588 -2.2289 1.5542
H 0.7716 -2.6394 0.8649